Relaxed molecules: calculated positions (bohr); atoms in no particular order

atom x y z
H1 -1.116 4.138 -3.637
C2 -2.132 -0.731 2.419
H3 7.553 5.637 -1.987
C4 7.893 3.653 -1.617
C5 -5.099 -2.688 -0.427
C6 -4.088 -4.694 3.519
H7 9.700 3.138 -0.816
C8 -4.413 -6.743 5.263
N9 -4.675 -8.402 6.667
H10 -6.703 -6.206 0.811
H11 -0.911 0.834 2.901
C12 -3.427 -0.713 0.111
C13 6.160 1.910 -2.175
C14 -3.139 1.353 -1.726
H15 3.184 1.274 -4.827
C16 3.597 2.491 -3.213
C17 1.555 2.080 -1.212
H18 -6.138 -2.671 -2.189
H19 -4.841 1.861 -2.747
H20 6.566 -0.062 -1.785
C21 -2.450 -2.711 4.106
C22 -1.016 2.613 -2.272
H23 3.510 4.451 -3.846
H24 -1.454 -2.720 5.889
O25 1.940 3.724 0.888
H26 1.638 0.112 -0.573
C27 -5.426 -4.675 1.244
H28 3.728 3.749 1.229

Bonds of each atom but hydrogen, with their lengths:
C2: H11 2.043, C12 2.647, C21 2.621
C4: H3 2.047, H7 2.043, C13 2.520
C5: C12 2.643, H18 2.046, C27 2.617
C6: C8 2.710, C21 2.638, C27 2.639
C8: C6 2.710, N9 2.189
N9: C8 2.189
C12: C2 2.647, C5 2.643, C14 2.780
C13: C4 2.520, C16 2.826, H20 2.051
C14: C12 2.780, H19 2.049, C22 2.528
C16: C13 2.826, H15 2.063, C17 2.888, H23 2.062
C17: C16 2.888, C22 2.832, O25 2.695, H26 2.071
C21: C2 2.621, C6 2.638, H24 2.042
C22: H1 2.049, C14 2.528, C17 2.832
O25: C17 2.695, H28 1.820
C27: C5 2.617, C6 2.639, H10 2.040

Double bonds: C4=C13, C14=C22
Triple bond: C8#N9
Aromatic bonds: C2:C12, C2:C21, C5:C12, C5:C27, C6:C21, C6:C27

SMILES: C=CC[C@@H](O)/C=C\c1ccc(C#N)cc1

Atoms in the order of the SMILES: C4, C13, C16, C17, O25, C22, C14, C12, C2, C21, C6, C8, N9, C27, C5


atom x y z
H1 -3.480 5.113 -4.262
H2 0.369 5.000 1.040
C3 0.602 2.458 -2.161
H4 3.561 -3.785 1.523
H5 -0.883 1.816 4.065
O6 3.249 -1.265 -2.614
H7 0.288 -3.945 1.811
H8 3.292 0.933 2.452
H9 -2.410 -1.838 -2.840
C10 -3.197 -0.107 -3.638
H11 -2.608 4.155 -0.137
H12 -0.796 5.409 -6.217
C13 -0.715 3.445 0.238
H14 0.458 -6.781 5.719
C15 -2.265 4.107 -5.590
O16 2.463 -1.363 6.647
C17 -0.726 1.220 2.106
C18 2.220 -3.168 5.258
H19 -4.311 -0.634 -5.288
H20 -4.485 0.718 -2.256
C21 1.756 -0.154 1.579
H22 -2.304 -0.048 1.697
C23 2.208 -5.837 6.251
H24 2.409 -5.826 8.292
H25 0.091 0.830 -5.770
C26 1.944 -2.872 2.429
H27 -3.413 3.603 -7.223
C28 2.074 0.147 -1.259
H29 3.755 -6.902 5.401
C30 -1.128 1.754 -4.384
H31 1.983 3.819 -2.869

Bonds of each atom but hydrogen, with their lengths:
C3: C13 2.909, C28 2.885, C30 2.903, H31 2.064
O6: C28 2.283
C10: H9 2.062, H19 2.059, H20 2.061, C30 2.881
C13: H2 2.058, C3 2.909, H11 2.056, C17 2.905
C15: H1 2.062, H12 2.061, H27 2.059, C30 2.878
O16: C18 2.291
C17: H5 2.054, C13 2.905, C21 2.885, H22 2.065
C18: O16 2.291, C23 2.848, C26 2.858
C21: H8 2.074, C17 2.885, C26 2.854, C28 2.872
C23: H14 2.058, C18 2.848, H24 2.051, H29 2.062
C26: H4 2.066, H7 2.068, C18 2.858, C21 2.854
C28: C3 2.885, O6 2.283, C21 2.872
C30: C3 2.903, C10 2.881, C15 2.878, H25 2.064

Double bonds: O6=C28, O16=C18

SMILES: CC(=O)C[C@@H]1CC[C@H](C(C)C)C1=O

Atoms in the order of the SMILES: C23, C18, O16, C26, C21, C17, C13, C3, C30, C15, C10, C28, O6


atom x y z
C1 3.554 4.500 1.455
H2 0.975 -5.518 -0.422
H3 -3.383 -5.216 3.283
O4 2.339 0.308 0.508
H5 -2.098 -2.045 -4.113
C6 2.149 -1.742 -0.937
H7 -3.203 -7.203 0.603
H8 0.781 -3.593 2.318
H9 4.121 7.382 -1.537
H10 0.452 6.862 3.005
H11 -5.336 -0.544 0.610
C12 -3.286 -0.687 0.781
C13 -2.408 -3.257 -0.193
C14 1.256 6.152 1.273
C15 3.838 2.391 -0.390
H16 -2.448 0.859 -0.288
H17 -2.445 -5.331 -3.732
C18 -3.034 -3.498 -2.997
H19 -5.069 -3.312 -3.275
H20 4.703 8.531 1.651
C21 0.449 -3.658 0.281
H22 3.165 2.932 -2.262
S23 3.544 -2.121 -3.668
H24 -5.818 -5.173 1.001
H25 -0.099 5.702 -0.186
H26 5.787 1.749 -0.580
H27 -2.781 -0.428 2.764
H28 4.292 4.143 3.324
C29 3.787 7.152 0.464
C30 -3.782 -5.339 1.264

Bonds of each atom but hydrogen, with their lengths:
C1: C14 2.836, C15 2.816, H28 2.041, C29 2.841
O4: C6 2.515, C15 2.719
C6: O4 2.515, C21 2.836, S23 3.090
C12: H11 2.062, C13 2.885, H16 2.058, H27 2.063
C13: C12 2.885, C18 2.883, C21 2.924, C30 2.889
C14: C1 2.836, H10 2.037, H25 2.041, C29 2.839
C15: C1 2.816, O4 2.719, H22 2.062, H26 2.061
C18: H5 2.057, C13 2.883, H17 2.061, H19 2.062
C21: H2 2.057, C6 2.836, H8 2.065, C13 2.924
S23: C6 3.090
C29: C1 2.841, H9 2.042, C14 2.839, H20 2.037
C30: H3 2.062, H7 2.061, C13 2.889, H24 2.060

Double bond: C6=S23

SMILES: CC(C)(C)CC(=S)OCC1CC1

Atoms in the order of the SMILES: C30, C13, C12, C18, C21, C6, S23, O4, C15, C1, C29, C14


atom x y z
H1 5.284 -1.547 2.089
H2 6.771 -3.246 -0.346
H3 2.536 3.265 -2.422
C4 -9.054 0.327 2.367
C5 -1.487 -0.335 -0.687
H6 -9.092 1.527 4.038
C7 1.143 -0.588 -1.735
C8 2.634 -2.917 -0.729
C9 -6.018 0.007 -1.295
C10 5.247 -1.922 0.057
H11 -0.311 -0.263 3.202
H12 -10.362 1.106 0.984
H13 5.957 0.206 -3.321
H14 7.190 2.706 1.732
H15 -9.756 -1.531 2.919
C16 7.580 2.300 -0.252
H17 9.436 1.412 -0.364
C18 2.873 1.674 -1.157
H19 -3.314 -0.332 -4.297
C20 -6.429 0.142 1.299
H21 2.795 -4.338 -2.212
C22 -1.902 -0.190 1.917
H23 -4.593 0.161 4.915
H24 1.647 -3.804 0.844
H25 -7.613 0.090 -2.571
C26 -4.326 0.046 2.890
C27 5.541 0.596 -1.331
H28 7.671 4.094 -1.262
C29 -3.584 -0.228 -2.270
H30 0.986 -0.752 -3.786
H31 2.543 2.331 0.777

Bonds of each atom but hydrogen, with their lengths:
C4: H6 2.058, H12 2.057, H15 2.061, C20 2.840
C5: C7 2.842, C22 2.641, C29 2.630
C7: C5 2.842, C8 2.943, C18 2.906, H30 2.064
C8: C7 2.943, C10 2.904, H21 2.060, H24 2.058
C9: C20 2.630, H25 2.044, C29 2.633
C10: H1 2.067, H2 2.059, C8 2.904, C27 2.890
C16: H14 2.062, H17 2.061, C27 2.868, H28 2.061
C18: H3 2.060, C7 2.906, C27 2.883, H31 2.069
C20: C4 2.840, C9 2.630, C26 2.639
C22: C5 2.641, H11 2.046, C26 2.623
C26: C20 2.639, C22 2.623, H23 2.046
C27: C10 2.890, H13 2.070, C16 2.868, C18 2.883
C29: C5 2.630, C9 2.633, H19 2.048

Aromatic bonds: C5:C22, C5:C29, C9:C20, C9:C29, C20:C26, C22:C26

SMILES: Cc1ccc([C@@H]2CC[C@H](C)C2)cc1

Atoms in the order of the SMILES: C4, C20, C9, C29, C5, C7, C8, C10, C27, C16, C18, C22, C26


atom x y z
C1 3.840 -1.579 1.927
F2 10.147 -4.171 1.714
C3 -5.259 0.282 0.162
H4 -4.956 -0.405 -3.920
C5 8.191 -2.601 1.327
C6 6.548 1.191 -0.441
C7 -5.534 1.007 -2.551
Si8 -7.422 -2.445 0.962
C9 8.581 -0.416 -0.054
C10 5.860 -3.206 2.336
H11 6.820 2.910 -1.514
H12 -6.617 3.652 -5.321
H13 -6.940 -3.305 3.568
H14 10.436 -0.002 -0.799
H15 -6.949 -4.530 -0.825
C16 2.092 2.418 -0.011
H17 -6.992 4.677 -2.000
H18 -1.650 3.627 -0.414
S19 -2.053 -0.681 0.916
H20 2.696 4.276 -0.629
H21 2.039 -2.037 2.765
H22 5.645 -4.914 3.433
H23 -5.768 1.871 1.382
C24 -6.426 3.233 -3.333
H25 -10.049 -1.558 0.710
C26 -0.421 2.073 0.094
C27 4.139 0.639 0.513

Bonds of each atom but hydrogen, with their lengths:
C1: C10 2.626, H21 2.039, C27 2.647
F2: C5 2.538
C3: C7 2.822, Si8 3.571, S19 3.431, H23 2.067
C5: F2 2.538, C9 2.614, C10 2.611
C6: C9 2.620, H11 2.045, C27 2.649
C7: C3 2.822, H4 2.050, C24 2.522
Si8: C3 3.571, H13 2.786, H15 2.786, H25 2.784
C9: C5 2.614, C6 2.620, H14 2.041
C10: C1 2.626, C5 2.611, H22 2.041
C16: H20 2.049, C26 2.539, C27 2.762
S19: C3 3.431, C26 3.305
C24: C7 2.522, H12 2.041, H17 2.045
C26: C16 2.539, H18 2.045, S19 3.305
C27: C1 2.647, C6 2.649, C16 2.762

Double bonds: C7=C24, C16=C26
Aromatic bonds: C1:C10, C1:C27, C5:C9, C5:C10, C6:C9, C6:C27

SMILES: C=C[C@@H]([SiH3])S/C=C\c1ccc(F)cc1

Atoms in the order of the SMILES: C24, C7, C3, Si8, S19, C26, C16, C27, C6, C9, C5, F2, C10, C1


atom x y z
C1 3.512 3.847 1.975
H2 -0.464 1.531 -2.073
C3 7.823 3.409 0.753
O4 -3.637 -2.338 -3.491
H5 -2.313 4.380 1.058
H6 -6.141 -6.128 -5.164
C7 2.805 2.005 0.233
C8 6.028 4.566 2.249
C9 -4.214 0.702 1.321
H10 -5.109 0.988 -0.508
O11 -4.459 -3.933 0.354
C12 0.097 1.212 -0.103
H13 4.162 -0.549 -2.611
H14 6.590 5.997 3.590
C15 4.679 0.888 -1.258
F16 10.257 4.090 1.003
C17 -1.908 2.436 1.588
H18 8.659 0.721 -2.141
C19 7.196 1.577 -1.003
H20 -2.742 -2.487 3.389
H21 -5.083 -7.908 -2.509
C22 -3.033 -1.917 1.430
O23 1.004 -3.341 -0.211
C24 -6.032 -6.191 -3.121
H25 -1.268 2.438 3.551
C26 -4.588 -3.947 -2.189
C27 -0.394 -1.612 0.255
H28 -5.611 0.993 2.802
H29 -7.919 -6.192 -2.304
H30 2.102 4.761 3.135

Bonds of each atom but hydrogen, with their lengths:
C1: C7 2.632, C8 2.631, H30 2.042
C3: C8 2.607, F16 2.540, C19 2.614
O4: C26 2.278
C7: C1 2.632, C12 2.842, C15 2.642
C8: C1 2.631, C3 2.607, H14 2.040
C9: H10 2.056, C17 2.898, C22 2.875, H28 2.057
O11: C22 2.694, C26 2.546
C12: H2 2.073, C7 2.842, C17 2.894, C27 2.889
C15: C7 2.642, H13 2.040, C19 2.622
F16: C3 2.540
C17: H5 2.055, C9 2.898, C12 2.894, H25 2.065
C19: C3 2.614, C15 2.622, H18 2.042
C22: C9 2.875, O11 2.694, H20 2.061, C27 2.905
O23: C27 2.272
C24: H6 2.047, H21 2.055, C26 2.827, H29 2.056
C26: O4 2.278, O11 2.546, C24 2.827
C27: C12 2.889, C22 2.905, O23 2.272

Double bonds: O4=C26, O23=C27
Aromatic bonds: C1:C7, C1:C8, C3:C8, C3:C19, C7:C15, C15:C19

SMILES: CC(=O)O[C@@H]1CC[C@@H](c2ccc(F)cc2)C1=O

Atoms in the order of the SMILES: C24, C26, O4, O11, C22, C9, C17, C12, C7, C15, C19, C3, F16, C8, C1, C27, O23


atom x y z
C1 2.674 -1.099 -2.179
O2 -1.400 -2.248 -3.743
O3 1.974 -3.029 1.799
H4 3.230 -3.738 -6.844
H5 -4.491 1.879 6.025
H6 2.893 -0.483 -7.392
H7 0.365 -2.577 -8.164
C8 -2.328 4.790 4.469
C9 -0.245 0.853 1.183
H10 0.916 2.533 1.523
C11 1.501 -1.261 0.417
N12 -1.313 6.722 4.571
O13 -0.185 -0.140 5.660
H14 -2.889 -1.467 3.177
C15 -3.592 2.343 4.234
C16 1.875 -2.186 -6.836
C17 0.807 -1.885 -4.222
H18 0.907 -1.532 5.233
C19 -1.760 0.230 3.542
H20 -1.488 1.271 -0.408
H21 3.280 0.833 -2.590
H22 -5.060 2.507 2.798
H23 4.330 -2.319 -2.260

Bonds of each atom but hydrogen, with their lengths:
C1: C11 2.853, C17 2.877, H21 2.066, H23 2.058
O2: C17 2.287
O3: C11 2.293
C8: N12 2.185, C15 2.764
C9: H10 2.070, C11 2.847, C19 2.872, H20 2.062
C11: C1 2.853, O3 2.293, C9 2.847
N12: C8 2.185
O13: H18 1.820, C19 2.665
C15: H5 2.057, C8 2.764, C19 2.881, H22 2.060
C16: H4 2.060, H6 2.061, H7 2.049, C17 2.840
C17: C1 2.877, O2 2.287, C16 2.840
C19: C9 2.872, O13 2.665, H14 2.071, C15 2.881

Double bonds: O2=C17, O3=C11
Triple bond: C8#N12

SMILES: CC(=O)CC(=O)C[C@@H](O)CC#N

Atoms in the order of the SMILES: C16, C17, O2, C1, C11, O3, C9, C19, O13, C15, C8, N12